# Effects of one substituent, calculated (gas phase, 298.15 K, ±2 kJ/mol)

## Bond dissociation enthalpy

substituent     molecule                            product                                     bond dissociation enthalpy (kJ/mol)
isopropyl       CC(C)N1CCC(S(C)(=O)=O)CC1=O         CC(C)N1CC[C](S(C)(=O)=O)CC1=O + [H]         403.4
formyl          CS(=O)(=O)C1CCN(C=O)C(=O)C1         CS(=O)(=O)[C]1CCN(C=O)C(=O)C1 + [H]         404.6
cyano           CS(=O)(=O)C1CCN(C#N)C(=O)C1         CS(=O)(=O)[C]1CCN(C#N)C(=O)C1 + [H]         407.9
methyl          CN1CCC(S(C)(=O)=O)CC1=O             CN1CC[C](S(C)(=O)=O)CC1=O + [H]             408.1
methylthio      CSN1CCC(S(C)(=O)=O)CC1=O            CSN1CC[C](S(C)(=O)=O)CC1=O + [H]            408.5
acetoxy         CC(=O)ON1CCC(S(C)(=O)=O)CC1=O       CC(=O)ON1CC[C](S(C)(=O)=O)CC1=O + [H]       409.0
vinyl           C=CN1CCC(S(C)(=O)=O)CC1=O           C=CN1CC[C](S(C)(=O)=O)CC1=O + [H]           409.6
bromo           CS(=O)(=O)C1CCN(Br)C(=O)C1          CS(=O)(=O)[C]1CCN(Br)C(=O)C1 + [H]          410.2
hydroxy         CS(=O)(=O)C1CCN(O)C(=O)C1           CS(=O)(=O)[C]1CCN(O)C(=O)C1 + [H]           411.1
methoxy         CON1CCC(S(C)(=O)=O)CC1=O            CON1CC[C](S(C)(=O)=O)CC1=O + [H]            411.7
fluoro          CS(=O)(=O)C1CCN(F)C(=O)C1           CS(=O)(=O)[C]1CCN(F)C(=O)C1 + [H]           412.0
methylsulfonyl  CS(=O)(=O)C1CCN(S(C)(=O)=O)C(=O)C1  CS(=O)(=O)[C]1CCN(S(C)(=O)=O)C(=O)C1 + [H]  414.8

## Proton affinity

substituent      molecule                       product                            proton affinity (kJ/mol)
trifluoromethyl  FC(F)(F)c1cncc(Cc2ccccc2)c1    FC(F)(F)c1c[nH+]cc(Cc2ccccc2)c1    920.8
methylsulfonyl   CS(=O)(=O)c1cncc(Cc2ccccc2)c1  CS(=O)(=O)c1c[nH+]cc(Cc2ccccc2)c1  921.4
fluoro           Fc1cncc(Cc2ccccc2)c1           Fc1c[nH+]cc(Cc2ccccc2)c1           929.5
acetyl           CC(=O)c1cncc(Cc2ccccc2)c1      CC(=O)c1c[nH+]cc(Cc2ccccc2)c1      943.8
methoxycarbonyl  COC(=O)c1cncc(Cc2ccccc2)c1     COC(=O)c1c[nH+]cc(Cc2ccccc2)c1     948.6
hydroxy          Oc1cncc(Cc2ccccc2)c1           Oc1c[nH+]cc(Cc2ccccc2)c1           954.5
acetoxy          CC(=O)Oc1cncc(Cc2ccccc2)c1     CC(=O)Oc1c[nH+]cc(Cc2ccccc2)c1     956.0
methylthio       CSc1cncc(Cc2ccccc2)c1          CSc1c[nH+]cc(Cc2ccccc2)c1          961.7
methoxy          COc1cncc(Cc2ccccc2)c1          COc1c[nH+]cc(Cc2ccccc2)c1          965.1
cyclopropyl      c1ccc(Cc2cncc(C3CC3)c2)cc1     c1ccc(Cc2c[nH+]cc(C3CC3)c2)cc1     972.0
aminomethyl      NCc1cncc(Cc2ccccc2)c1          NCc1c[nH+]cc(Cc2ccccc2)c1          977.7
dimethylamino    CN(C)c1cncc(Cc2ccccc2)c1       CN(C)c1c[nH+]cc(Cc2ccccc2)c1       992.1